Conformers, computed (gas phase, atoms numbered as in the SMILES, hydrogens last, ±0.004 eV)

O=S(=O)(c1nncc2ccccc12)[C@@H]1CCN[C@@H]2NCC[C@H]2CC1

conformer: shape, energy above the lowest (eV)
1: O1-S2-C4-N5 -128°; O1-S2-C14-C15 46°, 0.000
2: O1-S2-C4-N5 116°; O1-S2-C14-C15 -49°, 0.017
3: O1-S2-C4-N5 105°; O1-S2-C14-C15 177°, 0.025
4: O1-S2-C4-N5 128°; O1-S2-C14-C15 77°, 0.069

O=S(=O)(c1nncc2ccccc12)[C@@H]1CCN[C@H]2NCC[C@@H]2CC1

1: O1-S2-C4-N5 -104°; O1-S2-C14-C15 -57°, 0.000
2: O1-S2-C4-N5 130°; O1-S2-C14-C15 77°, 0.018
3: O1-S2-C4-N5 -129°; O1-S2-C14-C15 44°, 0.027
4: O1-S2-C4-N5 -107°; O1-S2-C14-C15 -51°, 0.041
5: O1-S2-C4-N5 -101°; O1-S2-C14-C15 -50°, 0.066

NC(=S)CCC(=O)O

1: H9-N1-C2-S3 170°; N1-C2-C4-C5 85°; C2-C4-C5-C6 -78°; C4-C5-C6-O7 -3°; C5-C6-O8-H15 179°; hydrogen bond N1-H···O7 2.11 Å, 0.000
2: H9-N1-C2-S3 -179°; N1-C2-C4-C5 155°; C2-C4-C5-C6 174°; C4-C5-C6-O7 -4°; C5-C6-O8-H15 179°, 0.103
3: H9-N1-C2-S3 2°; N1-C2-C4-C5 85°; C2-C4-C5-C6 -68°; C4-C5-C6-O7 145°; C5-C6-O8-H15 -175°, 0.143
4: H9-N1-C2-S3 169°; N1-C2-C4-C5 86°; C2-C4-C5-C6 -76°; C4-C5-C6-O7 -8°; C5-C6-O8-H15 -3°; hydrogen bond N1-H···O7 2.11 Å, 0.184

Nc1ccc(N/C=N\O)cc1SCc1cc([N+](=O)[O-])sn1

1: H22-N1-C2-C3 157°; C4-C5-N6-C7 31°; C5-N6-C7-N8 177°; C7-N8-O9-H28 -178°; C10-C11-S12-C13 101°, 0.000
2: H22-N1-C2-C3 28°; C4-C5-N6-C7 173°; C5-N6-C7-N8 -179°; C7-N8-O9-H28 178°; C10-C11-S12-C13 104°, 0.002
3: H22-N1-C2-C3 27°; C4-C5-N6-C7 -21°; C5-N6-C7-N8 -180°; C7-N8-O9-H28 -180°; C10-C11-S12-C13 106°, 0.011
4: H22-N1-C2-C3 -33°; C4-C5-N6-C7 20°; C5-N6-C7-N8 179°; C7-N8-O9-H28 -179°; C10-C11-S12-C13 -87°, 0.014
5: H22-N1-C2-C3 162°; C4-C5-N6-C7 146°; C5-N6-C7-N8 -180°; C7-N8-O9-H28 179°; C10-C11-S12-C13 71°, 0.063

C#CCCSC[C@@H]1CO1

1: C2-C3-C4-S5 -174°; C3-C4-S5-C6 -65°; C4-S5-C6-C7 -58°; S5-C6-C7-C8 153°, 0.000
2: C2-C3-C4-S5 -60°; C3-C4-S5-C6 -62°; C4-S5-C6-C7 -59°; S5-C6-C7-C8 153°, 0.014
3: C2-C3-C4-S5 -179°; C3-C4-S5-C6 70°; C4-S5-C6-C7 65°; S5-C6-C7-C8 -99°, 0.019
4: C2-C3-C4-S5 -74°; C3-C4-S5-C6 83°; C4-S5-C6-C7 67°; S5-C6-C7-C8 -100°, 0.035
5: C2-C3-C4-S5 -180°; C3-C4-S5-C6 175°; C4-S5-C6-C7 68°; S5-C6-C7-C8 -99°, 0.047

C[S@@](=O)[C@@H](N)C(=O)NCOC(F)(F)F

1: C1-S2-C4-N5 62°; S2-C4-N5-H19 -119°; S2-C4-C6-O7 -129°; C4-C6-N8-C9 -175°; C6-N8-C9-O10 84°; hydrogen bond N5-H···O7 2.12 Å; hydrogen bond N8-H···O3 1.94 Å, 0.000
2: C1-S2-C4-N5 63°; S2-C4-N5-H19 -117°; S2-C4-C6-O7 -131°; C4-C6-N8-C9 178°; C6-N8-C9-O10 -94°; hydrogen bond N5-H···O7 2.12 Å; hydrogen bond N8-H···O3 1.96 Å, 0.001
3: C1-S2-C4-N5 -73°; S2-C4-N5-H19 -58°; S2-C4-C6-O7 34°; C4-C6-N8-C9 175°; C6-N8-C9-O10 -91°, 0.026
4: C1-S2-C4-N5 -73°; S2-C4-N5-H19 59°; S2-C4-C6-O7 31°; C4-C6-N8-C9 175°; C6-N8-C9-O10 -91°, 0.065
5: C1-S2-C4-N5 -77°; S2-C4-N5-H19 -137°; S2-C4-C6-O7 62°; C4-C6-N8-C9 -174°; C6-N8-C9-O10 91°; hydrogen bond N5-H···O3 2.05 Å; hydrogen bond N8-H···N5 2.16 Å, 0.075